## Computed bond strengths (isolated molecules, 298.15 K, some bonds left out, ±0.5 kcal/mol)

### COC(O)C(=O)OCCc1ccccc1

bond: radicals formed | bond dissociation enthalpy (kcal/mol)
C-H: COC(O)C(=O)OCCc1cc[c]cc1 + hydrogen atom, [H] | 112.8
C-H: COC(O)C(=O)OCCc1c[c]ccc1 + hydrogen atom, [H] | 112.6
C-H: COC(O)C(=O)OCCc1[c]cccc1 + hydrogen atom, [H] | 112.3
O-H: COC([O])C(=O)OCCc1ccccc1 + hydrogen atom, [H] | 109.1
C-C: [CH2]COC(=O)C(O)OC + phenyl radical, [c]1ccccc1 | 104.5
C-O: COC(O)[C]=O + [O]CCc1ccccc1 | 103.0
C-H: COC(O)C(=O)O[CH]Cc1ccccc1 + hydrogen atom, [H] | 99.6
C-H: [CH2]OC(O)C(=O)OCCc1ccccc1 + hydrogen atom, [H] | 97.8
C-O: CO[CH]C(=O)OCCc1ccccc1 + hydroxyl radical, [OH] | 91.2
C-H: COC(O)C(=O)OC[CH]c1ccccc1 + hydrogen atom, [H] | 90.2
C-C: CO[CH]O + O=[C]OCCc1ccccc1 | 89.5
C-H: CO[C](O)C(=O)OCCc1ccccc1 + hydrogen atom, [H] | 85.8
C-O: methyl radical, [CH3] + [O]C(O)C(=O)OCCc1ccccc1 | 84.8
C-C: [CH2]OC(=O)C(O)OC + benzyl radical, [CH2]c1ccccc1 | 79.1
C-O: methoxy radical, C[O] + O=C([CH]O)OCCc1ccccc1 | 76.3

### COC(O)C(=O)OCCl

O-H: COC([O])C(=O)OCCl + hydrogen atom, [H] | 109.1
C-H: COC(O)C(=O)O[CH]Cl + hydrogen atom, [H] | 98.9
C-H: [CH2]OC(O)C(=O)OCCl + hydrogen atom, [H] | 98.3
C-O: COC(O)[C]=O + [O]CCl | 97.8
C-O: CO[CH]C(=O)OCCl + hydroxyl radical, [OH] | 89.3
C-C: CO[CH]O + O=[C]OCCl | 89.1
C-O: methyl radical, [CH3] + [O]C(O)C(=O)OCCl | 85.7
C-H: CO[C](O)C(=O)OCCl + hydrogen atom, [H] | 83.8
C-Cl: [CH2]OC(=O)C(O)OC + chlorine atom, [Cl] | 82.3
C-O: methoxy radical, C[O] + O=C([CH]O)OCCl | 75.1

### COC(O)C(=O)OCF

C-F: [CH2]OC(=O)C(O)OC + fluorine atom, [F] | 114.8
O-H: COC([O])C(=O)OCF + hydrogen atom, [H] | 109.0
C-H: COC(O)C(=O)O[CH]F + hydrogen atom, [H] | 101.9
C-H: [CH2]OC(O)C(=O)OCF + hydrogen atom, [H] | 98.4
C-O: COC(O)[C]=O + [O]CF | 96.0
C-O: CO[CH]C(=O)OCF + hydroxyl radical, [OH] | 89.3
C-C: CO[CH]O + O=[C]OCF | 88.4
C-O: methyl radical, [CH3] + [O]C(O)C(=O)OCF | 85.7
C-H: CO[C](O)C(=O)OCF + hydrogen atom, [H] | 83.8
C-O: methoxy radical, C[O] + O=C([CH]O)OCF | 75.1

### COC(O)C(=O)OCN

O-H: COC([O])C(=O)OCN + hydrogen atom, [H] | 110.2
N-H: COC(O)C(=O)OC[NH] + hydrogen atom, [H] | 104.2
C-O: COC(O)[C]=O + NC[O] | 101.8
C-H: [CH2]OC(O)C(=O)OCN + hydrogen atom, [H] | 97.6
C-H: COC(O)C(=O)O[CH]N + hydrogen atom, [H] | 97.2
C-N: [CH2]OC(=O)C(O)OC + amino radical, [NH2] | 91.5
C-O: CO[CH]C(=O)OCN + hydroxyl radical, [OH] | 91.0
C-C: CO[CH]O + NCO[C]=O | 87.9
C-H: CO[C](O)C(=O)OCN + hydrogen atom, [H] | 85.6
C-O: methyl radical, [CH3] + NCOC(=O)C([O])O | 84.7
C-O: methoxy radical, C[O] + NCOC(=O)[CH]O | 76.1

### COC(O)C(=O)OCN(C)C

O-H: COC([O])C(=O)OCN(C)C + hydrogen atom, [H] | 107.2
C-O: COC(O)[C]=O + CN(C)C[O] | 102.2
C-H: COC(O)C(=O)O[CH]N(C)C + hydrogen atom, [H] | 98.4
C-H: [CH2]OC(O)C(=O)OCN(C)C + hydrogen atom, [H] | 97.6
C-H: [CH2]N(C)COC(=O)C(O)OC + hydrogen atom, [H] | 94.3
C-O: CO[CH]C(=O)OCN(C)C + hydroxyl radical, [OH] | 91.1
C-C: CO[CH]O + CN(C)CO[C]=O | 87.2
C-H: CO[C](O)C(=O)OCN(C)C + hydrogen atom, [H] | 85.7
C-N: [CH2]OC(=O)C(O)OC + C[N]C | 84.6
C-O: methyl radical, [CH3] + CN(C)COC(=O)C([O])O | 83.9
C-N: C[N]COC(=O)C(O)OC + methyl radical, [CH3] | 82.1
C-O: methoxy radical, C[O] + CN(C)COC(=O)[CH]O | 76.2

### COC(O)C(=O)OCO

O-H: COC([O])C(=O)OCO + hydrogen atom, [H] | 110.7
O-H: COC(O)C(=O)OC[O] + hydrogen atom, [H] | 107.5
C-O: [CH2]OC(=O)C(O)OC + hydroxyl radical, [OH] | 100.8
C-O: COC(O)[C]=O + [O]CO | 100.8
C-H: COC(O)C(=O)O[CH]O + hydrogen atom, [H] | 98.6
C-H: [CH2]OC(O)C(=O)OCO + hydrogen atom, [H] | 97.9
C-O: CO[CH]C(=O)OCO + hydroxyl radical, [OH] | 89.7
C-C: CO[CH]O + O=[C]OCO | 89.5
C-O: methyl radical, [CH3] + [O]C(O)C(=O)OCO | 85.5
C-H: CO[C](O)C(=O)OCO + hydrogen atom, [H] | 84.3
C-O: methoxy radical, C[O] + O=C([CH]O)OCO | 75.3